Enthalpies of homolysis of c1csc(C2=NNCC2)c1, calculated (gas phase, 298.15 K, machine-learned potential, ±0.5 kcal/mol):

| bond | radicals formed | enthalpy of homolysis (kcal/mol) |
| --- | --- | --- |
| C-C | [c]1cccs1 + [C]1=NNCC1 | 126.1 |
| C-H | [c]1ccc(C2=NNCC2)s1 + hydrogen atom ([H]) | 117.4 |
| C-H | [c]1csc(C2=NNCC2)c1 + hydrogen atom ([H]) | 115.5 |
| C-H | [c]1ccsc1C1=NNCC1 + hydrogen atom ([H]) | 115.4 |
| C-H | [CH]1CC(c2cccs2)=NN1 + hydrogen atom ([H]) | 88.8 |
| C-H | [CH]1CNN=C1c1cccs1 + hydrogen atom ([H]) | 83.4 |
| N-H | c1csc(C2=N[N]CC2)c1 + hydrogen atom ([H]) | 81.7 |